**Conformers (computed, gas phase, atoms numbered as in the SMILES, hydrogens last, ±0.4 kJ/mol)**

O=C(O)CSSCc1ccc([N+](=O)[O-])cc1:

| conformer | shape | relative energy (kJ/mol) |
| --- | --- | --- |
| 1 | O1-C2-O3-H17 0°; O1-C2-C4-S5 0°; C2-C4-S5-S6 76°; C4-S5-S6-C7 -94°; S5-S6-C7-C8 -58° | 0.0 |
| 2 | O1-C2-O3-H17 1°; O1-C2-C4-S5 -115°; C2-C4-S5-S6 48°; C4-S5-S6-C7 87°; S5-S6-C7-C8 -58° | 1.4 |

O=C(O)C[C@H]1CC[C@H]1CCl:

| conformer | shape | relative energy (kJ/mol) |
| --- | --- | --- |
| 1 | O1-C2-O3-H11 1°; O1-C2-C4-C5 12°; C2-C4-C5-C6 -175°; C7-C8-C9-Cl10 45° | 0.0 |
| 2 | O1-C2-O3-H11 0°; O1-C2-C4-C5 -1°; C2-C4-C5-C6 -177°; C7-C8-C9-Cl10 -62° | 0.2 |
| 3 | O1-C2-O3-H11 0°; O1-C2-C4-C5 9°; C2-C4-C5-C6 -173°; C7-C8-C9-Cl10 -72° | 0.3 |
| 4 | O1-C2-O3-H11 1°; O1-C2-C4-C5 6°; C2-C4-C5-C6 67°; C7-C8-C9-Cl10 176° | 0.9 |
| 5 | O1-C2-O3-H11 0°; O1-C2-C4-C5 6°; C2-C4-C5-C6 70°; C7-C8-C9-Cl10 -72° | 2.2 |